## Vibrations, calculated (gas phase, harmonic)

### C=Cc1cccc(C(=O)NCc2ccccc2)c1, C16H15NO

Harmonic vibrations (cm^-1): 14, 25, 28, 38, 64, 113, 132, 185, 201, 218, 241, 311, 348, 394, 410, 414, 438, 457, 492, 506, 523, 569, 609, 628, 659, 672, 713, 720, 760, 766, 784, 823, 831, 866, 879, 930, 931, 938, 940, 993, 994, 1002, 1010, 1014, 1016, 1018, 1050, 1054, 1079, 1106, 1117, 1152, 1173, 1190, 1200, 1223, 1240, 1260, 1297, 1312, 1338, 1339, 1348, 1366, 1391, 1458, 1471, 1483, 1490, 1516, 1532, 1553, 1625, 1633, 1654, 1654, 1682, 1728, 3066, 3132, 3152, 3161, 3166, 3176, 3180, 3185, 3188, 3197, 3204, 3207, 3207, 3249, 3638
Zero-point energy: 708 kJ/mol
Entropy at 298.15 K (vibrations below 60 cm^-1 counted as 60): 533.0 J/(mol K)
Rotational constants (GHz): 0.827, 0.192, 0.177

### CC(=O)CNC(=O)c1cccc(C(=O)O)c1, C11H11NO4

Harmonic vibrations (cm^-1): 19, 25, 50, 57, 59, 82, 126, 146, 168, 207, 240, 269, 321, 346, 410, 423, 448, 463, 492, 536, 546, 603, 615, 639, 680, 693, 743, 782, 796, 842, 850, 866, 939, 946, 970, 982, 1016, 1017, 1092, 1103, 1119, 1130, 1180, 1188, 1207, 1230, 1252, 1288, 1318, 1348, 1384, 1393, 1411, 1470, 1473, 1486, 1492, 1514, 1554, 1634, 1656, 1724, 1779, 1799, 3031, 3049, 3060, 3119, 3169, 3197, 3198, 3214, 3224, 3612, 3778
Zero-point energy: 546 kJ/mol
Entropy at 298.15 K (vibrations below 60 cm^-1 counted as 60): 531.9 J/(mol K)
Rotational constants (GHz): 0.882, 0.262, 0.205

### CC(=O)CNC(=O)c1cccc(C=O)c1, C11H11NO3

Harmonic vibrations (cm^-1): 16, 24, 52, 66, 74, 101, 139, 157, 206, 233, 238, 256, 306, 403, 424, 432, 458, 477, 520, 545, 614, 654, 694, 703, 755, 802, 828, 866, 869, 940, 944, 953, 987, 1009, 1015, 1026, 1092, 1109, 1119, 1172, 1190, 1205, 1236, 1251, 1296, 1316, 1349, 1388, 1407, 1411, 1466, 1472, 1486, 1493, 1519, 1554, 1632, 1655, 1725, 1757, 1778, 2942, 3031, 3050, 3062, 3120, 3170, 3183, 3188, 3199, 3211, 3621
Zero-point energy: 530 kJ/mol
Entropy at 298.15 K (vibrations below 60 cm^-1 counted as 60): 513.6 J/(mol K)
Rotational constants (GHz): 1.879, 0.232, 0.209

### CC(=O)CNC(=O)c1cccc(NC(C)=O)c1, C12H14N2O3

Harmonic vibrations (cm^-1): 13, 24, 26, 37, 53, 61, 78, 89, 126, 141, 198, 211, 233, 256, 292, 349, 383, 407, 435, 462, 500, 514, 532, 545, 574, 615, 628, 659, 699, 708, 759, 805, 820, 865, 872, 918, 931, 934, 972, 1004, 1005, 1015, 1031, 1057, 1092, 1116, 1125, 1180, 1198, 1209, 1247, 1252, 1263, 1297, 1334, 1354, 1388, 1407, 1410, 1443, 1473, 1479, 1486, 1493, 1498, 1524, 1550, 1578, 1636, 1660, 1720, 1761, 1778, 3029, 3049, 3057, 3059, 3120, 3136, 3158, 3169, 3182, 3186, 3203, 3257, 3624, 3641
Zero-point energy: 650 kJ/mol
Entropy at 298.15 K (vibrations below 60 cm^-1 counted as 60): 573.3 J/(mol K)
Rotational constants (GHz): 1.562, 0.160, 0.147